**Binding of pairs of molecules, calculated (gas phase, best geometry found, against the relaxed molecules far apart, machine-learned potential, ±0.4 kJ/mol)**

pair                       interaction energy (kJ/mol)
C=O with FC(F)F            -16
C[N+](C)(C)C with NN       -52
NCCC[SiH3] with COC        -17
CO[C@@H](C)N with CF       -19
CCC(=N)OC with c1ccncc1    -19
CC#C/C=C/S with CN(C)C     -27
C[P@@H]CCO with Nc1ccccc1  -31
C=C=CCC#N with Cc1ccccc1   -25

9
C=O and FC(F)F, interaction energy -16 kJ/mol
C -0.8618 0.9113 1.4981
O -0.2780 1.5413 0.6508
H -1.3190 1.4073 2.3658
H -0.9606 -0.1816 1.4363
F -0.5853 -1.0520 -1.1308
C 0.6910 -0.6682 -1.1982
F 1.3097 -1.1130 -0.1041
F 1.2448 -1.2557 -2.2564
H 0.7592 0.4106 -1.2613

23
C[N+](C)(C)C and NN, interaction energy -52 kJ/mol
C 0.8985 1.1169 0.8515
N 0.0731 -0.1056 1.0680
C 0.6369 -1.2366 0.2726
C 0.0735 -0.4613 2.5131
C -1.3205 0.1684 0.6131
H 0.4813 1.9254 1.4446
H 0.8576 1.3641 -0.2048
H 1.9167 0.9088 1.1659
H 1.6707 -1.3842 0.5706
H 0.5628 -0.9975 -0.7864
H 0.0572 -2.1286 0.4924
H -0.3222 0.3760 3.0799
H -0.5496 -1.3387 2.6568
H 1.0934 -0.6728 2.8198
H -1.9037 -0.7415 0.7179
H -1.7388 0.9548 1.2346
H -1.2728 0.4887 -0.4243
N -0.0313 0.9224 -2.5940
N -0.2903 -0.4628 -2.8978
H 0.9684 1.0481 -2.6901
H -0.4551 1.5336 -3.2852
H -1.2765 -0.6201 -2.7377
H -0.1292 -0.6578 -3.8802

25
NCCC[SiH3] and COC, interaction energy -17 kJ/mol
N 2.7591 -0.8803 0.5826
C 1.9482 0.3386 0.6076
C 1.1669 0.4805 -0.6861
C 0.2165 1.6774 -0.6557
Si -0.8849 1.7615 -2.1598
H 3.2914 -0.9670 1.4381
H 3.4348 -0.8289 -0.1695
H 2.5371 1.2502 0.7692
H 1.2395 0.2570 1.4326
H 1.8657 0.5781 -1.5232
H 0.6058 -0.4406 -0.8504
H -0.4200 1.6018 0.2296
H 0.7785 2.6109 -0.5651
H -1.7111 0.5374 -2.2488
H -0.0749 1.8571 -3.3936
H -1.7881 2.9303 -2.1034
C -2.5556 -0.6809 1.1316
O -1.1553 -0.7758 1.2311
C -0.7110 -2.0872 0.9578
H -2.8328 0.3441 1.3634
H -2.8970 -0.9258 0.1205
H -3.0489 -1.3544 1.8396
H 0.3743 -2.0871 1.0153
H -1.0162 -2.4002 -0.0463
H -1.1219 -2.7968 1.6830